# Conformers (calculated, gas phase, atoms numbered as in the SMILES, hydrogens last, machine-learned potential, ±0.1 kcal/mol)

## CC(=O)/C=C(/C)c1ccc([N+](=O)[O-])cc1

conformer	shape	relative energy (kcal/mol)
1	C1-C2-C4-C5 -176°; C4-C5-C7-C8 -114°; C9-C10-N11-O12 0°	0.00
2	C1-C2-C4-C5 18°; C4-C5-C7-C8 72°; C9-C10-N11-O12 0°	0.25

## CC(=O)/C=C(\C)c1ccc([N+](=O)[O-])cc1

conformer	shape	relative energy (kcal/mol)
1	C1-C2-C4-C5 169°; C4-C5-C7-C8 37°; C9-C10-N11-O12 1°	0.00
2	C1-C2-C4-C5 -17°; C4-C5-C7-C8 35°; C9-C10-N11-O12 0°	2.61

## CC(C)c1cc2ccc(O)cc2o1

conformer	shape	relative energy (kcal/mol)
1	C1-C2-C4-C5 -118°; C8-C9-O10-H24 0°	0.00
2	C1-C2-C4-C5 -118°; C8-C9-O10-H24 179°	0.08
3	C1-C2-C4-C5 62°; C8-C9-O10-H24 0°	1.46
4	C1-C2-C4-C5 63°; C8-C9-O10-H24 180°	1.52

## CN(C)CO/C=C\Oc1ccccc1

conformer	shape	relative energy (kcal/mol)
1	C1-N2-C4-O5 64°; N2-C4-O5-C6 -164°; C4-O5-C6-C7 -21°; C6-C7-O8-C9 130°; C7-O8-C9-C10 166°	0.00
2	C1-N2-C4-O5 65°; N2-C4-O5-C6 169°; C4-O5-C6-C7 17°; C6-C7-O8-C9 -137°; C7-O8-C9-C10 -167°	0.09
3	C1-N2-C4-O5 65°; N2-C4-O5-C6 179°; C4-O5-C6-C7 148°; C6-C7-O8-C9 -53°; C7-O8-C9-C10 -29°	0.40
4	C1-N2-C4-O5 63°; N2-C4-O5-C6 -172°; C4-O5-C6-C7 -167°; C6-C7-O8-C9 146°; C7-O8-C9-C10 -22°	0.75
5	C1-N2-C4-O5 -70°; N2-C4-O5-C6 95°; C4-O5-C6-C7 14°; C6-C7-O8-C9 -141°; C7-O8-C9-C10 20°	0.92